Isomers of C5H10O4Si (computed, isolated molecules, 298.15 K, machine-learned potential, ±1.9 kJ/mol)

| isomer | relative enthalpy (kJ/mol) |
| --- | --- |
| O=C(O)CC[C@@H]([SiH3])C(=O)O | 132.4 |
| COC(=O)[SiH2]OC[C@@H]1CO1 | 288.0 |
| COC(=O)C[SiH2]C(=O)OC | 215.7 |
| CC(=O)O[SiH2]CCC(=O)O | 0.0 |
| COC(=O)[C@@H](C[SiH3])C(=O)O | 189.1 |
| O=C(OC[SiH3])OC[C@@H]1CO1 | 382.3 |
| O=C(O)CC[SiH2]CC(=O)O | 91.2 |
| CC(=O)C[SiH2]OCC(=O)O | 84.5 |